Proton affinities (computed, isolated molecules, 298.15 K, ±0.5 kcal/mol)

Nc1ccc(NC(=S)NS)cc1

| ion formed | atom | proton affinity (kcal/mol) |
| --- | --- | --- |
| Nc1ccc(NC(=[SH+])NS)cc1 | S | 225.4 |
| [NH3+]c1ccc(NC(=S)NS)cc1 | N | 212.1 |

Nc1ccc(NC(=S)N[SiH3])cc1

| ion formed | atom | proton affinity (kcal/mol) |
| --- | --- | --- |
| Nc1ccc(NC(=[SH+])N[SiH3])cc1 | S | 222.9 |
| [NH3+]c1ccc(NC(=S)N[SiH3])cc1 | N | 208.1 |

O=C(O)NC(=S)NC1CO1

| ion formed | atom | proton affinity (kcal/mol) |
| --- | --- | --- |
| O=C(O)NC(=[SH+])NC1CO1 | S | 208.8 |
| OC(=[OH+])NC(=S)NC1CO1 | O | 204.4 |

O=C(O)NC(=S)Nc1ccc(Cl)cc1

| ion formed | atom | proton affinity (kcal/mol) |
| --- | --- | --- |
| O=C(O)NC(=[SH+])Nc1ccc(Cl)cc1 | S | 214.1 |
| OC(=[OH+])NC(=S)Nc1ccc(Cl)cc1 | O | 205.9 |

O=CNC(=S)NC=O

| ion formed | atom | proton affinity (kcal/mol) |
| --- | --- | --- |
| O=CNC(=[SH+])NC=O | S | 202.0 |
| O=CNC(=S)NC=[OH+] | O | 201.6 |

O=CNC(=S)Nc1ccco1

| ion formed | atom | proton affinity (kcal/mol) |
| --- | --- | --- |
| O=CNC(=[SH+])Nc1ccco1 | S | 209.4 |
| [OH+]=CNC(=S)Nc1ccco1 | O | 203.7 |

O=[N+]([O-])NC(=S)NCF

| ion formed | atom | proton affinity (kcal/mol) |
| --- | --- | --- |
| O=[N+]([O-])NC(=[SH+])NCF | S | 197.4 |

O=[N+]([O-])c1ccc(NC(=S)NCO)cc1

| ion formed | atom | proton affinity (kcal/mol) |
| --- | --- | --- |
| O=[N+]([O-])c1ccc(NC(=[SH+])NCO)cc1 | S | 213.3 |

OB(O)NC(=S)NC(F)F

| ion formed | atom | proton affinity (kcal/mol) |
| --- | --- | --- |
| OB(O)NC(=[SH+])NC(F)F | S | 209.4 |

OCCNC(=S)NCc1ccccc1

| ion formed | atom | proton affinity (kcal/mol) |
| --- | --- | --- |
| OCCNC(=[SH+])NCc1ccccc1 | S | 229.6 |

OCNC(=S)NCF

| ion formed | atom | proton affinity (kcal/mol) |
| --- | --- | --- |
| OCNC(=[SH+])NCF | S | 211.6 |

OCNC(=S)NCl

| ion formed | atom | proton affinity (kcal/mol) |
| --- | --- | --- |
| OCNC(=[SH+])NCl | S | 209.2 |